Bond lengths and angles (calculated, gas phase, atoms numbered as in the SMILES, hydrogens last)

C1CN[C@H]2Cc3n[nH]nc3C[C@H]2C1

bond: length (Å)
- C1-C2: 1.521
- C2-N3: 1.461
- N3-C4: 1.459
- C4-C5: 1.530
- C5-C6: 1.488
- C6:N7: 1.332
- N7:N8: 1.326
- N8:N9: 1.326
- N9:C10: 1.333
- C10-C11: 1.486
- C11-C12: 1.536
- C12-C13: 1.530
- C13-C1: 1.528
- C12-C4: 1.538
- C10:C6: 1.398
- C1-H14: 1.091
- C1-H15: 1.090
- C2-H16: 1.089
- C2-H17: 1.102
- N3-H18: 1.012
- C4-H19: 1.103
- C5-H20: 1.092
- C5-H21: 1.092
- N8-H22: 1.003
- C11-H23: 1.090
- C11-H24: 1.091
- C12-H25: 1.095
- C13-H26: 1.092
- C13-H27: 1.093

angle: value (degrees)
- C2-C1-C13: 110.9
- C1-C2-N3: 109.8
- C2-N3-C4: 110.8
- N3-C4-C5: 110.9
- N3-C4-C12: 108.1
- C5-C4-C12: 113.1
- C4-C5-C6: 110.4
- C5-C6-N7: 126.7
- C5-C6-C10: 124.3
- N7-C6-C10: 109.0
- C6-N7-N8: 102.6
- N7-N8-N9: 116.9
- N8-N9-C10: 102.8
- N9-C10-C11: 127.1

OB(O)c1ccc([C@H]2CO2)[nH]1

bond: length (Å)
- O1-B2: 1.365
- B2-O3: 1.366
- B2-C4: 1.540
- C4:C5: 1.387
- C5:C6: 1.414
- C6:C7: 1.381
- C7-C8: 1.471
- C8-C9: 1.467
- C9-O10: 1.431
- C7:N11: 1.357
- N11:C4: 1.377
- O10-C8: 1.432
- O1-H12: 0.959
- O3-H13: 0.957
- C5-H14: 1.078
- C6-H15: 1.077
- C8-H16: 1.083
- C9-H17: 1.082
- C9-H18: 1.083
- N11-H19: 1.006

angle: value (degrees)
- O1-B2-O3: 118.5
- O1-B2-C4: 117.5
- O3-B2-C4: 124.0
- B2-C4-C5: 132.6
- B2-C4-N11: 121.3
- C5-C4-N11: 106.1
- C4-C5-C6: 108.4
- C5-C6-C7: 106.8
- C6-C7-C8: 131.1
- C6-C7-N11: 108.0
- C8-C7-N11: 120.9
- C7-C8-C9: 121.5
- C7-C8-O10: 115.2
- C9-C8-O10: 59.1

S=C(CS)Oc1ccccc1

bond: length (Å)
- S1=C2: 1.624
- C2-C3: 1.499
- C3-S4: 1.816
- C2-O5: 1.342
- O5-C6: 1.398
- C6:C7: 1.384
- C7:C8: 1.390
- C8:C9: 1.391
- C9:C10: 1.391
- C10:C11: 1.390
- C11:C6: 1.383
- C3-H12: 1.089
- C3-H13: 1.084
- S4-H14: 1.338
- C7-H15: 1.080
- C8-H16: 1.080
- C9-H17: 1.080
- C10-H18: 1.080
- C11-H19: 1.080

angle: value (degrees)
- S1-C2-C3: 124.1
- S1-C2-O5: 126.3
- C3-C2-O5: 109.7
- C2-C3-S4: 110.4
- C2-O5-C6: 118.4
- O5-C6-C7: 118.8
- O5-C6-C11: 118.8
- C7-C6-C11: 122.3
- C6-C7-C8: 118.5
- C7-C8-C9: 120.3
- C8-C9-C10: 120.1
- C9-C10-C11: 120.2
- C10-C11-C6: 118.6